## Computed electron affinities of radicals (gas phase, 298.15 K, ±0.02 eV)

radical: anion, electron affinity (eV)
- Cc1nonc1C[O]: Cc1nonc1C[O-], 2.667